Bond dissociation enthalpy by substituent, computed (isolated molecules, 298.15 K, from a machine-learned potential, ±1.8 kJ/mol)

{"substituent": "hydroxy", "molecule": "C=CCSCO", "product": "C=CC[S] + [CH2]O", "bond_dissociation_enthalpy_kj_per_mol": 309}
{"substituent": "ethyl", "molecule": "C=CCSCCC", "product": "C=CC[S] + [CH2]CC", "bond_dissociation_enthalpy_kj_per_mol": 314}
{"substituent": "vinyl", "molecule": "C=CCSCC=C", "product": "[CH2]C=C + C=CC[S]", "bond_dissociation_enthalpy_kj_per_mol": 253}
{"substituent": "benzyl", "molecule": "C=CCSCCc1ccccc1", "product": "C=CC[S] + [CH2]Cc1ccccc1", "bond_dissociation_enthalpy_kj_per_mol": 321}
{"substituent": "tert-butyl", "molecule": "C=CCSCC(C)(C)C", "product": "C=CC[S] + [CH2]C(C)(C)C", "bond_dissociation_enthalpy_kj_per_mol": 316}

{"substituent": "propargyl", "molecule": "C#CCCCCCl", "product": "C#CC[CH2] + [CH2]CCl", "bond_dissociation_enthalpy_kj_per_mol": 379}
{"substituent": "methylthio", "molecule": "CSCCCCl", "product": "[CH2]SC + [CH2]CCl", "bond_dissociation_enthalpy_kj_per_mol": 343}
{"substituent": "bromo", "molecule": "ClCCCBr", "product": "[CH2]CCl + [CH2]Br", "bond_dissociation_enthalpy_kj_per_mol": 376}
{"substituent": "methylsulfonyl", "molecule": "CS(=O)(=O)CCCCl", "product": "[CH2]S(C)(=O)=O + [CH2]CCl", "bond_dissociation_enthalpy_kj_per_mol": 387}
{"substituent": "ethyl", "molecule": "CCCCCCl", "product": "[CH2]CC + [CH2]CCl", "bond_dissociation_enthalpy_kj_per_mol": 372}

{"substituent": "carbamoyl", "molecule": "CN(CC(N)=O)C(=O)CC(C)(C)C", "product": "[CH2]N(CC(N)=O)C(=O)CC(C)(C)C + [H]", "bond_dissociation_enthalpy_kj_per_mol": 389}
{"substituent": "tert-butyl", "molecule": "CN(CC(C)(C)C)C(=O)CC(C)(C)C", "product": "[CH2]N(CC(C)(C)C)C(=O)CC(C)(C)C + [H]", "bond_dissociation_enthalpy_kj_per_mol": 382}
{"substituent": "phenyl", "molecule": "CN(Cc1ccccc1)C(=O)CC(C)(C)C", "product": "[CH2]N(Cc1ccccc1)C(=O)CC(C)(C)C + [H]", "bond_dissociation_enthalpy_kj_per_mol": 387}
{"substituent": "hydroxy", "molecule": "CN(CO)C(=O)CC(C)(C)C", "product": "[CH2]N(CO)C(=O)CC(C)(C)C + [H]", "bond_dissociation_enthalpy_kj_per_mol": 387}
{"substituent": "methylsulfonyl", "molecule": "CN(CS(C)(=O)=O)C(=O)CC(C)(C)C", "product": "[CH2]N(CS(C)(=O)=O)C(=O)CC(C)(C)C + [H]", "bond_dissociation_enthalpy_kj_per_mol": 394}